# Reaction energies (calculated, isolated molecules, 298.15 K, ±3 kJ/mol)

reaction	ΔH (kJ/mol)	ΔG (kJ/mol)
Cc1ccc(CF)cc1 + O[N+](=O)[O-] = Cc1ccc(CF)c([N+](=O)[O-])c1 + O	-125.2	-116.0
Cc1ccc(CF)cc1 + C = CF + Cc1ccc(C)cc1	16.3	11.3
Cc1ccc(N=[N+]=[N-])cc1 + C#C = Cc1ccc(-n2ccnn2)cc1	-262.6	-209.3
Cc1ccc(N=[N+]=[N-])cc1 + ClCl = [N-]=[N+]=Nc1ccc(CCl)cc1 + Cl	-113.5	-109.2